**Enthalpies of isomers, computed (gas phase, 298.15 K)**

C8H13NOSi (±0.009 eV)

isomer                              relative enthalpy (eV)
CC(=O)N[C@H]1C=C[C@@H]([SiH3])C=C1  0.000
CC(=O)N[C@H]1C=C[C@H]([SiH3])C=C1   0.008

C5H6FNO3 (±0.009 eV)

isomer               relative enthalpy (eV)
CC(=O)O/C=N\C(=O)CF  0.000
CC(=O)O/C=N/C(=O)CF  0.024

C18H27N3O2 (±0.014 eV)

isomer                                                   relative enthalpy (eV)
CCc1ccnc(NC(=O)[C@@]23CCC[C@@H](C)C[C@@H]2C[C@H]3OC)n1   0.000
CCc1ccnc(NC(=O)[C@@]23CCC[C@@H](C)C[C@@H]2C[C@@H]3OC)n1  0.011
CCc1ccnc(NC(=O)[C@@]23CCC[C@@H](C)C[C@H]2C[C@H]3OC)n1    0.126
CCc1ccnc(NC(=O)[C@@]23CCC[C@@H](C)C[C@H]2C[C@@H]3OC)n1   0.271

C12H20O3 (±0.011 eV)

isomer                                 relative enthalpy (eV)
COC(=O)[C@@H]1CO[C@@H]2CCCCCC[C@H]21   0.000
COC(=O)[C@@H]1CO[C@@H]2CCCCCC[C@@H]21  0.047
COC(=O)[C@@H]1CO[C@H]2CCCCCC[C@H]21    0.049
COC(=O)[C@@H]1CO[C@H]2CCCCCC[C@@H]21   0.063

C9H8ClNO5 (±0.03 eV)

isomer                             relative enthalpy (eV)
O=C(OCc1ccc(Cl)cc1)OC[N+](=O)[O-]  0.000
O=C(OCCl)OCc1ccc([N+](=O)[O-])cc1  0.000

C11H6FN3O5 (±0.04 eV)

isomer                                         relative enthalpy (eV)
O=Cc1cc(OC(=O)n2nncc2C=O)cc(F)c1O              0.000
O=C(O)c1cc(F)c2cc([N+](=O)[O-])c(/C=N/O)nc2c1  2.012

C11H18O (±0.01 eV)

isomer                                 relative enthalpy (eV)
CC[C@@]12CCC[C@@H]1C[C@@H]1C[C@@H]1O2  0.000
CC[C@@]12CCC[C@@H]1C[C@H]1C[C@H]1O2    0.020
CC[C@@]12CCC[C@@H]1C[C@@H]1C[C@H]1O2   1.497
CC[C@@]12CCC[C@@H]1C[C@H]1C[C@@H]1O2   1.502

C5H9NSi (±0.007 eV)

isomer                     relative enthalpy (eV)
N#C[C@@H]1CC[C@H]1[SiH3]   0.000
N#C[C@@H]1CC[C@@H]1[SiH3]  0.009